Calculated conformers (isolated molecules, atoms numbered as in the SMILES, hydrogens last, ±0.4 kJ/mol):

OCC[C@@H]1CCC[C@@H]2OCN[C@H]12:

{"conformer": "1", "shape": "H13-O1-C2-C3 25°; O1-C2-C3-C4 58°; C2-C3-C4-C5 36°; C3 on C4 equatorial; O9 on C8 equatorial; N11 on C12 axial; hydrogen bond O1-H···N11 2.04 Å", "energy_above_the_lowest_kj_per_mol": 0.0}
{"conformer": "2", "shape": "H13-O1-C2-C3 -177°; O1-C2-C3-C4 -56°; C2-C3-C4-C5 -61°; C3 on C4 equatorial; O9 on C8 equatorial; N11 on C12 axial", "energy_above_the_lowest_kj_per_mol": 1.9}
{"conformer": "3", "shape": "H13-O1-C2-C3 -74°; O1-C2-C3-C4 61°; C2-C3-C4-C5 -178°; C3 on C4 equatorial; O9 on C8 equatorial; N11 on C12 axial", "energy_above_the_lowest_kj_per_mol": 2.7}
{"conformer": "4", "shape": "H13-O1-C2-C3 -65°; O1-C2-C3-C4 -56°; C2-C3-C4-C5 -64°; C3 on C4 equatorial; O9 on C8 equatorial; N11 on C12 axial", "energy_above_the_lowest_kj_per_mol": 2.7}
{"conformer": "5", "shape": "H13-O1-C2-C3 -38°; O1-C2-C3-C4 69°; C2-C3-C4-C5 37°; C3 on C4 equatorial; O9 on C8 equatorial; N11 on C12 axial; hydrogen bond O1-H···N11 1.88 Å", "energy_above_the_lowest_kj_per_mol": 3.5}

OCC[C@@H]1CCC[C@H]2OCN[C@@H]12:

{"conformer": "1", "shape": "H13-O1-C2-C3 -78°; O1-C2-C3-C4 53°; C2-C3-C4-C5 175°; C3 on C4 equatorial; O9 on C8 axial; N11 on C12 equatorial; hydrogen bond O1-H···N11 2.01 Å", "energy_above_the_lowest_kj_per_mol": 0.0}
{"conformer": "2", "shape": "H13-O1-C2-C3 -55°; O1-C2-C3-C4 -61°; C2-C3-C4-C5 -74°; C3 on C4 equatorial; O9 on C8 axial; N11 on C12 equatorial", "energy_above_the_lowest_kj_per_mol": 12.1}
{"conformer": "3", "shape": "H13-O1-C2-C3 -177°; O1-C2-C3-C4 -57°; C2-C3-C4-C5 -63°; C3 on C4 equatorial; O9 on C8 axial; N11 on C12 equatorial", "energy_above_the_lowest_kj_per_mol": 14.0}
{"conformer": "4", "shape": "H13-O1-C2-C3 175°; O1-C2-C3-C4 170°; C2-C3-C4-C5 -173°; C3 on C4 equatorial; O9 on C8 axial; N11 on C12 equatorial", "energy_above_the_lowest_kj_per_mol": 16.4}
{"conformer": "5", "shape": "H13-O1-C2-C3 44°; O1-C2-C3-C4 72°; C2-C3-C4-C5 66°; C3 on C4 equatorial; O9 on C8 axial; N11 on C12 equatorial", "energy_above_the_lowest_kj_per_mol": 16.9}

NC(=O)c1cc2nc[nH]c2c(C(=O)c2conn2)n1:

{"conformer": "1", "shape": "H20-N1-C2-O3 -168°; N1-C2-C4-C5 -173°; C10-C11-C12-O13 9°; C11-C12-C14-C15 15°; hydrogen bond N9-H···O13 2.26 Å", "energy_above_the_lowest_kj_per_mol": 0.0}
{"conformer": "2", "shape": "H20-N1-C2-O3 -160°; N1-C2-C4-C5 19°; C10-C11-C12-O13 -3°; C11-C12-C14-C15 -4°; hydrogen bond N9-H···O13 2.30 Å", "energy_above_the_lowest_kj_per_mol": 12.6}
{"conformer": "3", "shape": "H20-N1-C2-O3 179°; N1-C2-C4-C5 -180°; C10-C11-C12-O13 -175°; C11-C12-C14-C15 175°; hydrogen bond N9-H···N18 1.92 Å", "energy_above_the_lowest_kj_per_mol": 23.2}

C=C[C@@H]1SC[C@@H](C(=O)Oc2ccccc2)[C@H]2C[C@@H](B(O)O)C[C@H]21:

{"conformer": "1", "shape": "C1-C2-C3-S4 -116°; C5-C6-C7-O8 13°; C6-C7-O9-C10 -177°; C7-O9-C10-C11 67°; C17-C18-B19-O20 -160°; C2 on C3 equatorial; C7 on C6 equatorial; C17 on C16 axial; C22 on C23 equatorial", "energy_above_the_lowest_kj_per_mol": 0.0}
{"conformer": "2", "shape": "C1-C2-C3-S4 -118°; C5-C6-C7-O8 13°; C6-C7-O9-C10 -176°; C7-O9-C10-C11 124°; C17-C18-B19-O20 -126°; C2 on C3 equatorial; C7 on C6 equatorial; C17 on C16 axial; C22 on C23 equatorial", "energy_above_the_lowest_kj_per_mol": 0.4}
{"conformer": "3", "shape": "C1-C2-C3-S4 110°; C5-C6-C7-O8 -163°; C6-C7-O9-C10 177°; C7-O9-C10-C11 -58°; C17-C18-B19-O20 -147°; C2 on C3 equatorial; C7 on C6 equatorial; C17 on C16 axial; C22 on C23 equatorial", "energy_above_the_lowest_kj_per_mol": 9.0}
{"conformer": "4", "shape": "C1-C2-C3-S4 110°; C5-C6-C7-O8 10°; C6-C7-O9-C10 -177°; C7-O9-C10-C11 61°; C17-C18-B19-O20 -56°; C2 on C3 equatorial; C7 on C6 equatorial; C17 on C16 axial; C22 on C23 equatorial", "energy_above_the_lowest_kj_per_mol": 14.6}
{"conformer": "5", "shape": "C1-C2-C3-S4 14°; C5-C6-C7-O8 9°; C6-C7-O9-C10 -175°; C7-O9-C10-C11 -64°; C17-C18-B19-O20 -27°; C2 on C3 equatorial; C7 on C6 equatorial; C17 on C16 axial; C22 on C23 equatorial", "energy_above_the_lowest_kj_per_mol": 18.3}

COC/C=C/N(C)CN(C)C:

{"conformer": "1", "shape": "C1-O2-C3-C4 -69°; O2-C3-C4-C5 112°; C4-C5-N6-C7 -6°; C5-N6-C8-N9 95°; N6-C8-N9-C10 171°", "energy_above_the_lowest_kj_per_mol": 0.0}
{"conformer": "2", "shape": "C1-O2-C3-C4 176°; O2-C3-C4-C5 114°; C4-C5-N6-C7 7°; C5-N6-C8-N9 -93°; N6-C8-N9-C10 67°", "energy_above_the_lowest_kj_per_mol": 1.5}
{"conformer": "3", "shape": "C1-O2-C3-C4 177°; O2-C3-C4-C5 109°; C4-C5-N6-C7 -5°; C5-N6-C8-N9 95°; N6-C8-N9-C10 -66°", "energy_above_the_lowest_kj_per_mol": 2.2}
{"conformer": "4", "shape": "C1-O2-C3-C4 67°; O2-C3-C4-C5 -115°; C4-C5-N6-C7 0°; C5-N6-C8-N9 86°; N6-C8-N9-C10 65°", "energy_above_the_lowest_kj_per_mol": 3.5}
{"conformer": "5", "shape": "C1-O2-C3-C4 -69°; O2-C3-C4-C5 111°; C4-C5-N6-C7 0°; C5-N6-C8-N9 86°; N6-C8-N9-C10 -62°", "energy_above_the_lowest_kj_per_mol": 4.4}

COC/C=C\N(C)CN(C)C:

{"conformer": "1", "shape": "C1-O2-C3-C4 63°; O2-C3-C4-C5 74°; C4-C5-N6-C7 6°; C5-N6-C8-N9 -97°; N6-C8-N9-C10 -170°", "energy_above_the_lowest_kj_per_mol": 0.0}
{"conformer": "2", "shape": "C1-O2-C3-C4 177°; O2-C3-C4-C5 90°; C4-C5-N6-C7 -15°; C5-N6-C8-N9 -93°; N6-C8-N9-C10 64°", "energy_above_the_lowest_kj_per_mol": 4.3}
{"conformer": "3", "shape": "C1-O2-C3-C4 -70°; O2-C3-C4-C5 122°; C4-C5-N6-C7 -3°; C5-N6-C8-N9 97°; N6-C8-N9-C10 -67°", "energy_above_the_lowest_kj_per_mol": 4.8}
{"conformer": "4", "shape": "C1-O2-C3-C4 72°; O2-C3-C4-C5 -112°; C4-C5-N6-C7 -8°; C5-N6-C8-N9 96°; N6-C8-N9-C10 -67°", "energy_above_the_lowest_kj_per_mol": 4.9}
{"conformer": "5", "shape": "C1-O2-C3-C4 71°; O2-C3-C4-C5 -136°; C4-C5-N6-C7 165°; C5-N6-C8-N9 164°; N6-C8-N9-C10 -68°", "energy_above_the_lowest_kj_per_mol": 6.9}